## Bond dissociation enthalpy by substituent, calculated (gas phase, 298.15 K, machine-learned potential, ±0.6 kcal/mol)

substituent: molecule, product, bond dissociation enthalpy (kcal/mol)
dimethylamino: CN(C)c1ccc2ccc(N)nc2c1, CN(C)c1[c]cc2ccc(N)nc2c1 + [H], 111.3
carbamoyl: NC(=O)c1ccc2ccc(N)nc2c1, NC(=O)c1[c]cc2ccc(N)nc2c1 + [H], 112.3
isopropyl: CC(C)c1ccc2ccc(N)nc2c1, CC(C)c1[c]cc2ccc(N)nc2c1 + [H], 112.4
cyclopropyl: Nc1ccc2ccc(C3CC3)cc2n1, Nc1ccc2c[c]c(C3CC3)cc2n1 + [H], 112.5
ethyl: CCc1ccc2ccc(N)nc2c1, CCc1[c]cc2ccc(N)nc2c1 + [H], 113.0
acetyl: CC(=O)c1ccc2ccc(N)nc2c1, CC(=O)c1[c]cc2ccc(N)nc2c1 + [H], 113.5
benzyl: Nc1ccc2ccc(Cc3ccccc3)cc2n1, Nc1ccc2c[c]c(Cc3ccccc3)cc2n1 + [H], 113.5
amino: Nc1ccc2ccc(N)nc2c1, Nc1[c]cc2ccc(N)nc2c1 + [H], 113.6
methoxy: COc1ccc2ccc(N)nc2c1, COc1[c]cc2ccc(N)nc2c1 + [H], 114.6
trifluoromethyl: Nc1ccc2ccc(C(F)(F)F)cc2n1, Nc1ccc2c[c]c(C(F)(F)F)cc2n1 + [H], 114.7
cyano: N#Cc1ccc2ccc(N)nc2c1, N#Cc1[c]cc2ccc(N)nc2c1 + [H], 115.1
nitro: Nc1ccc2ccc([N+](=O)[O-])cc2n1, Nc1ccc2c[c]c([N+](=O)[O-])cc2n1 + [H], 116.0